Heats of reaction, computed (isolated molecules, 298.15 K, ±0.03 eV)

| reaction | type | reaction enthalpy (eV) | Gibbs energy of reaction (eV) | log10 K |
| --- | --- | --- | --- | --- |
| CS(=O)(=O)C1COC(O)C1 + ClCl (chlorine) → O=S(=O)(CCl)C1COC(O)C1 + Cl (hydrogen chloride) | chlorination of a saturated carbon | -0.964 | -0.976 | 16.5 |
| CS(=O)(=O)C1COC(O)C1 → CS(=O)(=O)C1COC(=O)C1 + [H][H] (hydrogen) | loss of hydrogen from the alcohol | 0.263 | -0.140 | 2.4 |
| CS(=O)(=O)C1COC(O)C1 + ClCl (chlorine) → CS(=O)(=O)C1(Cl)COC(O)C1 + Cl (hydrogen chloride) | chlorination of a saturated carbon | -1.087 | -1.077 | 18.2 |
| CS(=O)(=O)C1COC(O)C1 → CS(=O)(=O)C1C=COC1 + O (water) | loss of water | 0.650 | 0.119 | -2.0 |
| CS(=O)(=O)C1COC(S(C)(=O)=O)C1 + ClCl (chlorine) → CS(=O)(=O)C1CC(S(C)(=O)=O)C(Cl)O1 + Cl (hydrogen chloride) | chlorination of a saturated carbon | -1.298 | -1.249 | 21.1 |
| CS(=O)(=O)C1COC(S(C)(=O)=O)C1 + ClCl (chlorine) → CS(=O)(=O)C1COC(S(C)(=O)=O)C1Cl + Cl (hydrogen chloride) | chlorination of a saturated carbon | -1.013 | -0.971 | 16.4 |
| CS(=O)(=O)C1COC(S)C1 + ClCl (chlorine) → O=S(=O)(CCl)C1COC(S)C1 + Cl (hydrogen chloride) | chlorination of a saturated carbon | -0.966 | -0.949 | 16.0 |
| CS(=O)(=O)C1COC(S)C1 + ClCl (chlorine) → CS(=O)(=O)C1CC(S)OC1Cl + Cl (hydrogen chloride) | chlorination of a saturated carbon | -1.326 | -1.312 | 22.2 |
| CS(=O)(=O)C1COC(c2ccccc2)C1 + ClCl (chlorine) → CS(=O)(=O)C1COC(Cl)(c2ccccc2)C1 + Cl (hydrogen chloride) | chlorination of a saturated carbon | -1.454 | -1.419 | 24.0 |
| CS(=O)(=O)C1COC(c2ccccc2)C1 + O[N+](=O)[O-] (nitric acid) → CS(=O)(=O)C1COC(c2cccc([N+](=O)[O-])c2)C1 + O (water) | nitration of the aromatic ring with nitric acid | -1.300 | -1.253 | 21.2 |
| CS(=O)(=O)C1COC(c2ccccc2)C1 + ClCl (chlorine) → CS(=O)(=O)C1COC(c2ccc(Cl)cc2)C1 + Cl (hydrogen chloride) | chlorination of the aromatic ring | -1.261 | -1.233 | 20.8 |
| CS(=O)(=O)C1COC(c2ccccc2)C1 + ClCl (chlorine) → CS(=O)(=O)C1COC(c2ccccc2)C1Cl + Cl (hydrogen chloride) | chlorination of a saturated carbon | -1.241 | -1.228 | 20.8 |